Computed conformers (gas phase, atoms numbered as in the SMILES, hydrogens last, machine-learned potential, ±0.004 eV)

O=[N+]([O-])c1ccc(/C=C/C=C\C=C\C(F)F)cc1

{"conformer": "1", "shape": "O1-N2-C4-C5 -179°; C6-C7-C8-C9 173°; C8-C9-C10-C11 179°; C10-C11-C12-C13 -179°; C12-C13-C14-F15 121°", "delta_e_ev": 0.000}
{"conformer": "2", "shape": "O1-N2-C4-C5 2°; C6-C7-C8-C9 -174°; C8-C9-C10-C11 -174°; C10-C11-C12-C13 41°; C12-C13-C14-F15 118°", "delta_e_ev": 0.107}
{"conformer": "3", "shape": "O1-N2-C4-C5 -180°; C6-C7-C8-C9 0°; C8-C9-C10-C11 -174°; C10-C11-C12-C13 42°; C12-C13-C14-F15 124°", "delta_e_ev": 0.128}
{"conformer": "4", "shape": "O1-N2-C4-C5 -1°; C6-C7-C8-C9 -166°; C8-C9-C10-C11 41°; C10-C11-C12-C13 -173°; C12-C13-C14-F15 122°", "delta_e_ev": 0.135}
{"conformer": "5", "shape": "O1-N2-C4-C5 -1°; C6-C7-C8-C9 14°; C8-C9-C10-C11 39°; C10-C11-C12-C13 -172°; C12-C13-C14-F15 126°", "delta_e_ev": 0.162}

COC(=O)[C@@H]1CN1c1ccncc1

{"conformer": "1", "shape": "C1-O2-C3-O4 0°; O2-C3-C5-C6 -157°; C6-N7-C8-C9 127°", "delta_e_ev": 0.000}
{"conformer": "2", "shape": "C1-O2-C3-O4 -2°; O2-C3-C5-C6 27°; C6-N7-C8-C9 -58°", "delta_e_ev": 0.009}
{"conformer": "3", "shape": "C1-O2-C3-O4 -6°; O2-C3-C5-C6 14°; C6-N7-C8-C9 -135°", "delta_e_ev": 0.016}

CC(=O)OC[C@@H](C#N)N(C)C

{"conformer": "1", "shape": "C1-C2-O4-C5 -174°; C2-O4-C5-C6 102°; O4-C5-C6-C7 171°; C5-C6-N9-C10 -70°", "delta_e_ev": 0.000}
{"conformer": "2", "shape": "C1-C2-O4-C5 -180°; C2-O4-C5-C6 77°; O4-C5-C6-C7 52°; C5-C6-N9-C10 163°", "delta_e_ev": 0.026}
{"conformer": "3", "shape": "C1-C2-O4-C5 178°; C2-O4-C5-C6 -173°; O4-C5-C6-C7 65°; C5-C6-N9-C10 -66°", "delta_e_ev": 0.040}
{"conformer": "4", "shape": "C1-C2-O4-C5 -174°; C2-O4-C5-C6 102°; O4-C5-C6-C7 -41°; C5-C6-N9-C10 170°", "delta_e_ev": 0.065}
{"conformer": "5", "shape": "C1-C2-O4-C5 180°; C2-O4-C5-C6 168°; O4-C5-C6-C7 169°; C5-C6-N9-C10 -67°", "delta_e_ev": 0.076}

CC(C)[C@@H]1CCC[C@@H](C(C)C)C1

{"conformer": "1", "shape": "C1-C2-C4-C5 -56°; C7-C8-C9-C10 180°; C2 on C4 equatorial; C9 on C8 axial", "delta_e_ev": 0.000}
{"conformer": "2", "shape": "C1-C2-C4-C5 -57°; C7-C8-C9-C10 -71°; C2 on C4 equatorial; C9 on C8 axial", "delta_e_ev": 0.153}
{"conformer": "3", "shape": "C1-C2-C4-C5 -168°; C7-C8-C9-C10 -72°; C2 on C4 equatorial; C9 on C8 axial", "delta_e_ev": 0.162}
{"conformer": "4", "shape": "C1-C2-C4-C5 178°; C7-C8-C9-C10 178°", "delta_e_ev": 0.163}
{"conformer": "5", "shape": "C1-C2-C4-C5 57°; C7-C8-C9-C10 76°; C2 on C4 equatorial; C9 on C8 axial", "delta_e_ev": 0.163}

CC(C)[C@@H]1CCC[C@H](C(C)C)C1

{"conformer": "1", "shape": "C1-C2-C4-C5 68°; C7-C8-C9-C10 167°; C2 on C4 equatorial; C9 on C8 equatorial", "delta_e_ev": 0.000}
{"conformer": "2", "shape": "C1-C2-C4-C5 -168°; C7-C8-C9-C10 66°; C2 on C4 equatorial; C9 on C8 equatorial", "delta_e_ev": 0.001}
{"conformer": "3", "shape": "C1-C2-C4-C5 -180°; C7-C8-C9-C10 57°; C2 on C4 equatorial; C9 on C8 equatorial", "delta_e_ev": 0.002}
{"conformer": "4", "shape": "C1-C2-C4-C5 -67°; C7-C8-C9-C10 55°", "delta_e_ev": 0.232}
{"conformer": "5", "shape": "C1-C2-C4-C5 -175°; C7-C8-C9-C10 56°", "delta_e_ev": 0.240}

OCC#CCCO

{"conformer": "1", "shape": "H8-O1-C2-C3 54°; C4-C5-C6-O7 -60°; C5-C6-O7-H15 58°", "delta_e_ev": 0.000}
{"conformer": "2", "shape": "H8-O1-C2-C3 51°; C4-C5-C6-O7 -179°; C5-C6-O7-H15 179°", "delta_e_ev": 0.055}
{"conformer": "3", "shape": "H8-O1-C2-C3 179°; C4-C5-C6-O7 60°; C5-C6-O7-H15 -59°", "delta_e_ev": 0.057}
{"conformer": "4", "shape": "H8-O1-C2-C3 49°; C4-C5-C6-O7 178°; C5-C6-O7-H15 71°", "delta_e_ev": 0.066}
{"conformer": "5", "shape": "H8-O1-C2-C3 50°; C4-C5-C6-O7 -178°; C5-C6-O7-H15 -71°", "delta_e_ev": 0.067}